Electron affinities of radicals (calculated, isolated molecules, 298.15 K, ±0.02 eV)

| radical | anion | electron affinity (eV) |
| --- | --- | --- |
| [CH2]S(=O)C=C(C)C(N)=O | [CH2-]S(=O)C=C(C)C(N)=O | 2.416 |
| CC(=CS(C)=O)C([NH])=O | CC(=CS(C)=O)C([NH-])=O | 3.557 |
| [CH2]S(=O)C=C(C)CF | [CH2-]S(=O)C=C(C)CF | 2.032 |
| [CH2]S(=O)C(C)=C[N+](=O)[O-] | [CH2-]S(=O)C(C)=C[N+](=O)[O-] | 2.540 |
| [CH2]C(=O)C(C)=CBr | [CH2-]C(=O)C(C)=CBr | 2.253 |
| [CH2]C(=O)C=C(C)C1CC1 | [CH2-]C(=O)C=C(C)C1CC1 | 1.926 |
| [CH2]C(=O)C=C(C)CCO | [CH2-]C(=O)C=C(C)CCO | 2.033 |
| CC(=O)C=C(C)CC[O] | CC(=O)C=C(C)CC[O-] | 2.188 |
| [CH2]C(=O)NC(C)=CCN | [CH2-]C(=O)NC(C)=CCN | 1.744 |
| CC(=O)[N]C(C)=CCN | CC(=O)[N-]C(C)=CCN | 2.462 |
| CC(Br)=CC[NH] | CC(Br)=CC[NH-] | 1.092 |
| CC(C)=CC[O] | CC(C)=CC[O-] | 1.818 |
| CC([NH])=CC(C)(C)C | CC([NH-])=CC(C)(C)C | 1.281 |